Calculated bond lengths and angles (isolated molecules, atoms numbered as in the SMILES, hydrogens last):

C1CC[C@@]2(COC3CCNCC3)CCC[C@H]2C1

{"bond": "C1-C2", "length_angstrom": 1.525}
{"bond": "C2-C3", "length_angstrom": 1.528}
{"bond": "C3-C4", "length_angstrom": 1.536}
{"bond": "C4-C5", "length_angstrom": 1.522}
{"bond": "C5-O6", "length_angstrom": 1.412}
{"bond": "O6-C7", "length_angstrom": 1.421}
{"bond": "C7-C8", "length_angstrom": 1.527}
{"bond": "C8-C9", "length_angstrom": 1.520}
{"bond": "C9-N10", "length_angstrom": 1.460}
{"bond": "N10-C11", "length_angstrom": 1.461}
{"bond": "C11-C12", "length_angstrom": 1.522}
{"bond": "C4-C13", "length_angstrom": 1.531}
{"bond": "C13-C14", "length_angstrom": 1.538}
{"bond": "C14-C15", "length_angstrom": 1.547}
{"bond": "C15-C16", "length_angstrom": 1.538}
{"bond": "C16-C17", "length_angstrom": 1.526}
{"bond": "C17-C1", "length_angstrom": 1.526}
{"bond": "C16-C4", "length_angstrom": 1.540}
{"bond": "C12-C7", "length_angstrom": 1.520}
{"bond": "C1-H18", "length_angstrom": 1.091}
{"bond": "C1-H19", "length_angstrom": 1.093}
{"bond": "C2-H20", "length_angstrom": 1.091}
{"bond": "C2-H21", "length_angstrom": 1.093}
{"bond": "C3-H22", "length_angstrom": 1.094}
{"bond": "C3-H23", "length_angstrom": 1.094}
{"bond": "C5-H24", "length_angstrom": 1.095}
{"bond": "C5-H25", "length_angstrom": 1.100}
{"bond": "C7-H26", "length_angstrom": 1.097}
{"bond": "C8-H27", "length_angstrom": 1.090}
{"bond": "C8-H28", "length_angstrom": 1.092}
{"bond": "C9-H29", "length_angstrom": 1.100}
{"bond": "C9-H30", "length_angstrom": 1.089}
{"bond": "N10-H31", "length_angstrom": 1.011}
{"bond": "C11-H32", "length_angstrom": 1.099}
{"bond": "C11-H33", "length_angstrom": 1.090}
{"bond": "C12-H34", "length_angstrom": 1.090}
{"bond": "C12-H35", "length_angstrom": 1.091}
{"bond": "C13-H36", "length_angstrom": 1.091}
{"bond": "C13-H37", "length_angstrom": 1.092}
{"bond": "C14-H38", "length_angstrom": 1.089}
{"bond": "C14-H39", "length_angstrom": 1.088}
{"bond": "C15-H40", "length_angstrom": 1.090}
{"bond": "C15-H41", "length_angstrom": 1.089}
{"bond": "C16-H42", "length_angstrom": 1.092}
{"bond": "C17-H43", "length_angstrom": 1.093}
{"bond": "C17-H44", "length_angstrom": 1.095}

{"angle": "C2-C1-C17", "value_degrees": 111.0}
{"angle": "C1-C2-C3", "value_degrees": 111.1}
{"angle": "C2-C3-C4", "value_degrees": 113.7}
{"angle": "C3-C4-C5", "value_degrees": 108.8}
{"angle": "C3-C4-C13", "value_degrees": 110.3}
{"angle": "C3-C4-C16", "value_degrees": 110.6}
{"angle": "C5-C4-C13", "value_degrees": 111.7}
{"angle": "C5-C4-C16", "value_degrees": 113.1}
{"angle": "C13-C4-C16", "value_degrees": 102.1}
{"angle": "C4-C5-O6", "value_degrees": 110.0}
{"angle": "C5-O6-C7", "value_degrees": 114.1}
{"angle": "O6-C7-C8", "value_degrees": 112.4}
{"angle": "O6-C7-C12", "value_degrees": 106.3}
{"angle": "C8-C7-C12", "value_degrees": 109.9}

C[S@@](=O)/C=C/C=C/C=C/c1ccncc1

{"bond": "C1-S2", "length_angstrom": 1.800}
{"bond": "S2=O3", "length_angstrom": 1.480}
{"bond": "S2-C4", "length_angstrom": 1.771}
{"bond": "C4=C5", "length_angstrom": 1.339}
{"bond": "C5-C6", "length_angstrom": 1.444}
{"bond": "C6=C7", "length_angstrom": 1.349}
{"bond": "C7-C8", "length_angstrom": 1.441}
{"bond": "C8=C9", "length_angstrom": 1.347}
{"bond": "C9-C10", "length_angstrom": 1.461}
{"bond": "C10:C11", "length_angstrom": 1.398}
{"bond": "C11:C12", "length_angstrom": 1.385}
{"bond": "C12:N13", "length_angstrom": 1.338}
{"bond": "N13:C14", "length_angstrom": 1.334}
{"bond": "C14:C15", "length_angstrom": 1.389}
{"bond": "C15:C10", "length_angstrom": 1.395}
{"bond": "C1-H16", "length_angstrom": 1.089}
{"bond": "C1-H17", "length_angstrom": 1.088}
{"bond": "C1-H18", "length_angstrom": 1.087}
{"bond": "C4-H19", "length_angstrom": 1.084}
{"bond": "C5-H20", "length_angstrom": 1.086}
{"bond": "C6-H21", "length_angstrom": 1.085}
{"bond": "C7-H22", "length_angstrom": 1.085}
{"bond": "C8-H23", "length_angstrom": 1.084}
{"bond": "C9-H24", "length_angstrom": 1.085}
{"bond": "C11-H25", "length_angstrom": 1.080}
{"bond": "C12-H26", "length_angstrom": 1.082}
{"bond": "C14-H27", "length_angstrom": 1.082}
{"bond": "C15-H28", "length_angstrom": 1.082}

{"angle": "C1-S2-O3", "value_degrees": 106.9}
{"angle": "C1-S2-C4", "value_degrees": 96.0}
{"angle": "O3-S2-C4", "value_degrees": 107.4}
{"angle": "S2-C4-C5", "value_degrees": 119.4}
{"angle": "C4-C5-C6", "value_degrees": 123.9}
{"angle": "C5-C6-C7", "value_degrees": 122.8}
{"angle": "C6-C7-C8", "value_degrees": 123.5}
{"angle": "C7-C8-C9", "value_degrees": 123.0}
{"angle": "C8-C9-C10", "value_degrees": 126.0}
{"angle": "C9-C10-C11", "value_degrees": 123.8}
{"angle": "C9-C10-C15", "value_degrees": 119.6}
{"angle": "C11-C10-C15", "value_degrees": 116.6}
{"angle": "C10-C11-C12", "value_degrees": 119.3}
{"angle": "C11-C12-N13", "value_degrees": 124.2}

C[S@@](=O)/C=C/C=C/C=C\c1ccncc1

{"bond": "C1-S2", "length_angstrom": 1.800}
{"bond": "S2=O3", "length_angstrom": 1.480}
{"bond": "S2-C4", "length_angstrom": 1.771}
{"bond": "C4=C5", "length_angstrom": 1.339}
{"bond": "C5-C6", "length_angstrom": 1.445}
{"bond": "C6=C7", "length_angstrom": 1.349}
{"bond": "C7-C8", "length_angstrom": 1.446}
{"bond": "C8=C9", "length_angstrom": 1.348}
{"bond": "C9-C10", "length_angstrom": 1.468}
{"bond": "C10:C11", "length_angstrom": 1.396}
{"bond": "C11:C12", "length_angstrom": 1.388}
{"bond": "C12:N13", "length_angstrom": 1.336}
{"bond": "N13:C14", "length_angstrom": 1.335}
{"bond": "C14:C15", "length_angstrom": 1.389}
{"bond": "C15:C10", "length_angstrom": 1.396}
{"bond": "C1-H16", "length_angstrom": 1.088}
{"bond": "C1-H17", "length_angstrom": 1.089}
{"bond": "C1-H18", "length_angstrom": 1.087}
{"bond": "C4-H19", "length_angstrom": 1.084}
{"bond": "C5-H20", "length_angstrom": 1.086}
{"bond": "C6-H21", "length_angstrom": 1.085}
{"bond": "C7-H22", "length_angstrom": 1.083}
{"bond": "C8-H23", "length_angstrom": 1.084}
{"bond": "C9-H24", "length_angstrom": 1.084}
{"bond": "C11-H25", "length_angstrom": 1.082}
{"bond": "C12-H26", "length_angstrom": 1.082}
{"bond": "C14-H27", "length_angstrom": 1.082}
{"bond": "C15-H28", "length_angstrom": 1.080}

{"angle": "C1-S2-O3", "value_degrees": 106.8}
{"angle": "C1-S2-C4", "value_degrees": 96.2}
{"angle": "O3-S2-C4", "value_degrees": 107.3}
{"angle": "S2-C4-C5", "value_degrees": 119.2}
{"angle": "C4-C5-C6", "value_degrees": 124.0}
{"angle": "C5-C6-C7", "value_degrees": 122.7}
{"angle": "C6-C7-C8", "value_degrees": 122.6}
{"angle": "C7-C8-C9", "value_degrees": 126.8}
{"angle": "C8-C9-C10", "value_degrees": 127.0}
{"angle": "C9-C10-C11", "value_degrees": 119.9}
{"angle": "C9-C10-C15", "value_degrees": 123.3}
{"angle": "C11-C10-C15", "value_degrees": 116.8}
{"angle": "C10-C11-C12", "value_degrees": 119.5}
{"angle": "C11-C12-N13", "value_degrees": 123.9}

C[S@@](=O)\C=C/C=C/C=C/c1ccncc1

{"bond": "C1-S2", "length_angstrom": 1.801}
{"bond": "S2=O3", "length_angstrom": 1.480}
{"bond": "S2-C4", "length_angstrom": 1.770}
{"bond": "C4=C5", "length_angstrom": 1.345}
{"bond": "C5-C6", "length_angstrom": 1.446}
{"bond": "C6=C7", "length_angstrom": 1.350}
{"bond": "C7-C8", "length_angstrom": 1.441}
{"bond": "C8=C9", "length_angstrom": 1.347}
{"bond": "C9-C10", "length_angstrom": 1.460}
{"bond": "C10:C11", "length_angstrom": 1.396}
{"bond": "C11:C12", "length_angstrom": 1.389}
{"bond": "C12:N13", "length_angstrom": 1.334}
{"bond": "N13:C14", "length_angstrom": 1.338}
{"bond": "C14:C15", "length_angstrom": 1.386}
{"bond": "C15:C10", "length_angstrom": 1.398}
{"bond": "C1-H16", "length_angstrom": 1.087}
{"bond": "C1-H17", "length_angstrom": 1.087}
{"bond": "C1-H18", "length_angstrom": 1.088}
{"bond": "C4-H19", "length_angstrom": 1.084}
{"bond": "C5-H20", "length_angstrom": 1.086}
{"bond": "C6-H21", "length_angstrom": 1.081}
{"bond": "C7-H22", "length_angstrom": 1.086}
{"bond": "C8-H23", "length_angstrom": 1.084}
{"bond": "C9-H24", "length_angstrom": 1.085}
{"bond": "C11-H25", "length_angstrom": 1.082}
{"bond": "C12-H26", "length_angstrom": 1.082}
{"bond": "C14-H27", "length_angstrom": 1.082}
{"bond": "C15-H28", "length_angstrom": 1.080}

{"angle": "C1-S2-O3", "value_degrees": 106.5}
{"angle": "C1-S2-C4", "value_degrees": 95.7}
{"angle": "O3-S2-C4", "value_degrees": 110.7}
{"angle": "S2-C4-C5", "value_degrees": 127.5}
{"angle": "C4-C5-C6", "value_degrees": 128.2}
{"angle": "C5-C6-C7", "value_degrees": 121.0}
{"angle": "C6-C7-C8", "value_degrees": 123.3}
{"angle": "C7-C8-C9", "value_degrees": 122.9}
{"angle": "C8-C9-C10", "value_degrees": 126.1}
{"angle": "C9-C10-C11", "value_degrees": 119.6}
{"angle": "C9-C10-C15", "value_degrees": 123.9}
{"angle": "C11-C10-C15", "value_degrees": 116.6}
{"angle": "C10-C11-C12", "value_degrees": 119.7}
{"angle": "C11-C12-N13", "value_degrees": 123.8}

FC(F)/C=C/[C@@H]1C[C@@H]1c1ccc(Cl)cc1

{"bond": "F1-C2", "length_angstrom": 1.364}
{"bond": "C2-F3", "length_angstrom": 1.363}
{"bond": "C2-C4", "length_angstrom": 1.482}
{"bond": "C4=C5", "length_angstrom": 1.333}
{"bond": "C5-C6", "length_angstrom": 1.468}
{"bond": "C6-C7", "length_angstrom": 1.512}
{"bond": "C7-C8", "length_angstrom": 1.495}
{"bond": "C8-C9", "length_angstrom": 1.491}
{"bond": "C9:C10", "length_angstrom": 1.396}
{"bond": "C10:C11", "length_angstrom": 1.388}
{"bond": "C11:C12", "length_angstrom": 1.389}
{"bond": "C12-Cl13", "length_angstrom": 1.731}
{"bond": "C12:C14", "length_angstrom": 1.387}
{"bond": "C14:C15", "length_angstrom": 1.391}
{"bond": "C8-C6", "length_angstrom": 1.520}
{"bond": "C15:C9", "length_angstrom": 1.393}
{"bond": "C2-H16", "length_angstrom": 1.089}
{"bond": "C4-H17", "length_angstrom": 1.083}
{"bond": "C5-H18", "length_angstrom": 1.086}
{"bond": "C6-H19", "length_angstrom": 1.081}
{"bond": "C7-H20", "length_angstrom": 1.081}
{"bond": "C7-H21", "length_angstrom": 1.079}
{"bond": "C8-H22", "length_angstrom": 1.083}
{"bond": "C10-H23", "length_angstrom": 1.082}
{"bond": "C11-H24", "length_angstrom": 1.080}
{"bond": "C14-H25", "length_angstrom": 1.080}
{"bond": "C15-H26", "length_angstrom": 1.082}

{"angle": "F1-C2-F3", "value_degrees": 106.0}
{"angle": "F1-C2-C4", "value_degrees": 110.4}
{"angle": "F3-C2-C4", "value_degrees": 110.7}
{"angle": "C2-C4-C5", "value_degrees": 121.4}
{"angle": "C4-C5-C6", "value_degrees": 124.5}
{"angle": "C5-C6-C7", "value_degrees": 118.9}
{"angle": "C5-C6-C8", "value_degrees": 119.5}
{"angle": "C7-C6-C8", "value_degrees": 59.1}
{"angle": "C6-C7-C8", "value_degrees": 60.7}
{"angle": "C7-C8-C9", "value_degrees": 121.0}
{"angle": "C7-C8-C6", "value_degrees": 60.2}
{"angle": "C9-C8-C6", "value_degrees": 120.5}
{"angle": "C8-C9-C10", "value_degrees": 120.2}
{"angle": "C8-C9-C15", "value_degrees": 121.2}

FC(F)/C=C/[C@@H]1C[C@H]1c1ccc(Cl)cc1

{"bond": "F1-C2", "length_angstrom": 1.365}
{"bond": "C2-F3", "length_angstrom": 1.357}
{"bond": "C2-C4", "length_angstrom": 1.489}
{"bond": "C4=C5", "length_angstrom": 1.333}
{"bond": "C5-C6", "length_angstrom": 1.468}
{"bond": "C6-C7", "length_angstrom": 1.513}
{"bond": "C7-C8", "length_angstrom": 1.495}
{"bond": "C8-C9", "length_angstrom": 1.490}
{"bond": "C9:C10", "length_angstrom": 1.396}
{"bond": "C10:C11", "length_angstrom": 1.388}
{"bond": "C11:C12", "length_angstrom": 1.389}
{"bond": "C12-Cl13", "length_angstrom": 1.732}
{"bond": "C12:C14", "length_angstrom": 1.387}
{"bond": "C14:C15", "length_angstrom": 1.391}
{"bond": "C8-C6", "length_angstrom": 1.514}
{"bond": "C15:C9", "length_angstrom": 1.393}
{"bond": "C2-H16", "length_angstrom": 1.090}
{"bond": "C4-H17", "length_angstrom": 1.083}
{"bond": "C5-H18", "length_angstrom": 1.085}
{"bond": "C6-H19", "length_angstrom": 1.082}
{"bond": "C7-H20", "length_angstrom": 1.080}
{"bond": "C7-H21", "length_angstrom": 1.080}
{"bond": "C8-H22", "length_angstrom": 1.084}
{"bond": "C10-H23", "length_angstrom": 1.082}
{"bond": "C11-H24", "length_angstrom": 1.080}
{"bond": "C14-H25", "length_angstrom": 1.080}
{"bond": "C15-H26", "length_angstrom": 1.082}

{"angle": "F1-C2-F3", "value_degrees": 107.0}
{"angle": "F1-C2-C4", "value_degrees": 109.8}
{"angle": "F3-C2-C4", "value_degrees": 111.5}
{"angle": "C2-C4-C5", "value_degrees": 123.3}
{"angle": "C4-C5-C6", "value_degrees": 124.3}
{"angle": "C5-C6-C7", "value_degrees": 119.4}
{"angle": "C5-C6-C8", "value_degrees": 118.7}
{"angle": "C7-C6-C8", "value_degrees": 59.2}
{"angle": "C6-C7-C8", "value_degrees": 60.5}
{"angle": "C7-C8-C9", "value_degrees": 121.0}
{"angle": "C7-C8-C6", "value_degrees": 60.3}
{"angle": "C9-C8-C6", "value_degrees": 119.4}
{"angle": "C8-C9-C10", "value_degrees": 120.1}
{"angle": "C8-C9-C15", "value_degrees": 121.2}